Bond dissociation enthalpies, computed (gas phase, 298.15 K, some bonds left out, machine-learned potential, ±2 kJ/mol):

**C#CCOC(=O)CC=O**

| bond | radicals formed | bond dissociation enthalpy (kJ/mol) |
| --- | --- | --- |
| C-H | [C]#CCOC(=O)CC=O + [H] | 559.8 |
| C-C | [C]#C + [CH2]OC(=O)CC=O | 507.3 |
| C-O | C#CC[O] + O=[C]CC=O | 418.9 |
| C-H | C#CCOC(=O)[CH]C=O + [H] | 380.2 |
| C-H | C#CCOC(=O)C[C]=O + [H] | 376.2 |
| C-H | C#C[CH]OC(=O)CC=O + [H] | 367.8 |
| C-C | C#CCO[C]=O + [CH2]C=O | 354.8 |
| C-C | C#CCOC([CH2])=O + [CH]=O | 324.4 |
| C-O | C#C[CH2] + [O]C(=O)CC=O | 318.1 |

**CN(C)c1cccc(S(=O)(=O)NCC(F)(F)F)c1**

| bond | radicals formed | bond dissociation enthalpy (kJ/mol) |
| --- | --- | --- |
| C-F | CN(C)c1cccc(S(=O)(=O)NC[C](F)F)c1 + [F] | 533.4 |
| C-H | CN(C)c1cc[c]c(S(=O)(=O)NCC(F)(F)F)c1 + [H] | 482.9 |
| C-H | CN(C)c1[c]c(S(=O)(=O)NCC(F)(F)F)ccc1 + [H] | 473.0 |
| C-H | CN(C)c1c[c]cc(S(=O)(=O)NCC(F)(F)F)c1 + [H] | 471.7 |
| C-H | CN(C)c1[c]ccc(S(=O)(=O)NCC(F)(F)F)c1 + [H] | 467.4 |
| N-H | CN(C)c1cccc(S(=O)(=O)[N]CC(F)(F)F)c1 + [H] | 435.5 |
| C-N | C[N]C + O=S(=O)(NCC(F)(F)F)c1c[c]ccc1 | 403.0 |
| C-H | CN(C)c1cccc(S(=O)(=O)N[CH]C(F)(F)F)c1 + [H] | 398.0 |
| C-C | [CH2]NS(=O)(=O)c1cccc(N(C)C)c1 + F[C](F)F | 390.6 |
| C-H | [CH2]N(C)c1cccc(S(=O)(=O)NCC(F)(F)F)c1 + [H] | 379.4 |
| C-N | CN(C)c1cccc(S([NH])(=O)=O)c1 + [CH2]C(F)(F)F | 373.5 |
| C-S | CN(C)c1c[c]ccc1 + O=[S](=O)NCC(F)(F)F | 360.3 |
| N-S | CN(C)c1cccc([S](=O)=O)c1 + [NH]CC(F)(F)F | 307.0 |
| C-N | [CH3] + C[N]c1cccc(S(=O)(=O)NCC(F)(F)F)c1 | 300.1 |

**O=NC(CB(O)O)C(=O)O**

| bond | radicals formed | bond dissociation enthalpy (kJ/mol) |
| --- | --- | --- |
| B-O | O=NC(C[B]O)C(=O)O + [OH] | 630.7 |
| O-H | [O]B(O)CC(N=O)C(=O)O + [H] | 481.2 |
| O-H | [O]C(=O)C(CB(O)O)N=O + [H] | 467.6 |
| C-O | O=[C]C(CB(O)O)N=O + [OH] | 449.9 |
| C-H | O=N[C](CB(O)O)C(=O)O + [H] | 275.3 |
| C-C | O=N[CH]CB(O)O + O=[C]O | 239.0 |
| C-C | O=N[CH]C(=O)O + [CH2]B(O)O | 232.0 |
| C-N | [N]=O + O=C(O)[CH]CB(O)O | 109.9 |

**CC(=O)CCC(=O)C=CC1CO1**

| bond | radicals formed | bond dissociation enthalpy (kJ/mol) |
| --- | --- | --- |
| C-H | CC(=O)CCC(=O)C=[C]C1CO1 + [H] | 456.9 |
| C-H | CC(=O)CCC(=O)[C]=CC1CO1 + [H] | 456.3 |
| C-C | [CH]=CC(=O)CCC(C)=O + [CH]1CO1 | 451.0 |
| C-H | CC(=O)CCC(=O)C=CC1[CH]O1 + [H] | 435.6 |
| C-C | CC(=O)CC[C]=O + [CH]=CC1CO1 | 411.9 |
| C-H | [CH2]C(=O)CCC(=O)C=CC1CO1 + [H] | 405.2 |
| C-H | CC(=O)[CH]CC(=O)C=CC1CO1 + [H] | 392.3 |
| C-H | CC(=O)C[CH]C(=O)C=CC1CO1 + [H] | 389.0 |
| C-H | CC(=O)CCC(=O)C=C[C]1CO1 + [H] | 373.8 |
| C-C | C[C]=O + [CH2]CC(=O)C=CC1CO1 | 361.3 |
| C-C | [CH2]CC(C)=O + O=[C]C=CC1CO1 | 360.8 |
| C-C | [CH3] + O=[C]CCC(=O)C=CC1CO1 | 359.6 |
| C-C | [CH2]C(C)=O + [CH2]C(=O)C=CC1CO1 | 335.2 |

**COC(=O)c1ccc2cc(CN)oc2c1**

| bond | radicals formed | bond dissociation enthalpy (kJ/mol) |
| --- | --- | --- |
| C-H | COC(=O)c1ccc2[c]c(CN)oc2c1 + [H] | 503.0 |
| C-H | COC(=O)c1[c]c2oc(CN)cc2cc1 + [H] | 485.1 |
| C-H | COC(=O)c1[c]cc2cc(CN)oc2c1 + [H] | 477.6 |
| C-H | COC(=O)c1c[c]c2cc(CN)oc2c1 + [H] | 475.6 |
| C-C | CO[C]=O + NCc1cc2cc[c]cc2o1 | 454.5 |
| C-C | COC(=O)c1ccc2c[c]oc2c1 + [CH2]N | 440.1 |
| N-H | COC(=O)c1ccc2cc(C[NH])oc2c1 + [H] | 424.5 |
| C-O | C[O] + NCc1cc2ccc([C]=O)cc2o1 | 419.6 |
| C-H | [CH2]OC(=O)c1ccc2cc(CN)oc2c1 + [H] | 414.7 |
| C-O | [CH3] + NCc1cc2ccc(C([O])=O)cc2o1 | 365.4 |
| C-H | COC(=O)c1ccc2cc([CH]N)oc2c1 + [H] | 322.7 |
| C-N | [CH2]c1cc2ccc(C(=O)OC)cc2o1 + [NH2] | 292.4 |

**CC(=O)Nc1[nH]c(NO)nc1Cl**

| bond | radicals formed | bond dissociation enthalpy (kJ/mol) |
| --- | --- | --- |
| C-N | CC([NH])=O + ONc1nc(Cl)[c][nH]1 | 500.8 |
| C-Cl | CC(=O)Nc1[c]nc(NO)[nH]1 + [Cl] | 427.4 |
| C-H | [CH2]C(=O)Nc1[nH]c(NO)nc1Cl + [H] | 407.8 |
| C-C | [CH3] + O=[C]Nc1[nH]c(NO)nc1Cl | 383.2 |
| C-N | CC(=O)Nc1[nH][c]nc1Cl + [NH]O | 379.7 |
| N-H | CC(=O)[N]c1[nH]c(NO)nc1Cl + [H] | 337.4 |
| N-H | CC(=O)NC1=C(Cl)N=C(NO)[N]1 + [H] | 326.6 |
| C-N | C[C]=O + [NH]c1[nH]c(NO)nc1Cl | 303.6 |
| N-H | CC(=O)Nc1[nH]c([N]O)nc1Cl + [H] | 303.5 |
| O-H | CC(=O)Nc1[nH]c(N[O])nc1Cl + [H] | 302.4 |
| N-O | CC(=O)Nc1[nH]c([NH])nc1Cl + [OH] | 167.7 |

**CS(=O)C1C=C1**

| bond | radicals formed | bond dissociation enthalpy (kJ/mol) |
| --- | --- | --- |
| C-H | CS(=O)C1[C]=C1 + [H] | 459.3 |
| C-H | [CH2]S(=O)C1C=C1 + [H] | 423.9 |
| C-H | CS(=O)[C]1C=C1 + [H] | 405.1 |
| C-S | C[S]=O + [CH]1C=C1 | 231.8 |
| C-S | [CH3] + O=[S]C1C=C1 | 224.0 |

**COC(N)C(=O)NCCc1ccccc1**

| bond | radicals formed | bond dissociation enthalpy (kJ/mol) |
| --- | --- | --- |
| C-H | COC(N)C(=O)NCCc1cc[c]cc1 + [H] | 472.3 |
| C-H | COC(N)C(=O)NCCc1c[c]ccc1 + [H] | 470.7 |
| C-H | COC(N)C(=O)NCCc1[c]cccc1 + [H] | 470.2 |
| N-H | COC(N)C(=O)[N]CCc1ccccc1 + [H] | 463.9 |
| C-C | [CH2]CNC(=O)C(N)OC + [c]1ccccc1 | 436.9 |
| C-N | COC(N)C([NH])=O + [CH2]Cc1ccccc1 | 420.9 |
| C-N | COC(N)[C]=O + [NH]CCc1ccccc1 | 419.7 |
| N-H | COC([NH])C(=O)NCCc1ccccc1 + [H] | 419.1 |
| C-H | [CH2]OC(N)C(=O)NCCc1ccccc1 + [H] | 407.6 |
| C-H | COC(N)C(=O)N[CH]Cc1ccccc1 + [H] | 400.4 |
| C-H | COC(N)C(=O)NC[CH]c1ccccc1 + [H] | 378.5 |
| C-H | CO[C](N)C(=O)NCCc1ccccc1 + [H] | 356.9 |
| C-C | CO[CH]N + O=[C]NCCc1ccccc1 | 351.2 |
| C-O | [CH3] + NC([O])C(=O)NCCc1ccccc1 | 347.8 |
| C-N | CO[CH]C(=O)NCCc1ccccc1 + [NH2] | 337.9 |
| C-O | C[O] + N[CH]C(=O)NCCc1ccccc1 | 305.6 |
| C-C | [CH2]NC(=O)C(N)OC + [CH2]c1ccccc1 | 300.9 |